Vibrations, calculated (gas phase, harmonic)

C1CC[C@@H]2C[C@@H]3CNCNC[C@H]3CCC[C@@H]2C1, C15H28N2

Vibrational wavenumbers, cm⁻¹: 57, 73, 108, 134, 156, 188, 221, 234, 244, 283, 291, 303, 344, 361, 389, 397, 414, 428, 460, 470, 505, 519, 535, 570, 604, 658, 760, 769, 790, 795, 808, 841, 850, 865, 894, 900, 912, 915, 931, 962, 967, 994, 1004, 1008, 1026, 1047, 1065, 1073, 1088, 1101, 1106, 1108, 1113, 1131, 1141, 1157, 1164, 1176, 1186, 1204, 1226, 1234, 1239, 1265, 1278, 1288, 1299, 1304, 1310, 1312, 1324, 1332, 1345, 1354, 1366, 1370, 1372, 1378, 1384, 1386, 1388, 1394, 1399, 1402, 1403, 1412, 1419, 1432, 1466, 1481, 1485, 1489, 1490, 1491, 1497, 1500, 1505, 1508, 1511, 1521, 1524, 2958, 2961, 2981, 2995, 3009, 3010, 3011, 3014, 3015, 3016, 3022, 3025, 3031, 3040, 3048, 3051, 3058, 3060, 3064, 3065, 3069, 3071, 3074, 3076, 3092, 3102, 3516, 3537
Zero-point energy: 265.7 kcal/mol
Entropy at 298.15 K (vibrations below 60 cm^-1 counted as 60): 502.2 J/(mol K)
Rotational constants (GHz): 0.871, 0.290, 0.238

C1CC[C@@H]2C[C@H]3CNCNC[C@@H]3CCC[C@@H]2C1, C15H28N2

Vibrational wavenumbers, cm⁻¹: 60, 67, 105, 127, 169, 184, 225, 234, 261, 274, 287, 316, 329, 359, 372, 384, 407, 436, 452, 470, 485, 514, 554, 574, 590, 615, 708, 717, 759, 777, 809, 836, 853, 868, 887, 906, 910, 927, 946, 960, 960, 995, 997, 1016, 1038, 1046, 1053, 1061, 1085, 1089, 1105, 1116, 1127, 1144, 1148, 1156, 1168, 1174, 1187, 1202, 1211, 1241, 1253, 1268, 1285, 1292, 1293, 1304, 1314, 1323, 1329, 1330, 1343, 1365, 1370, 1373, 1380, 1381, 1385, 1388, 1388, 1392, 1394, 1401, 1406, 1416, 1425, 1429, 1478, 1479, 1482, 1489, 1490, 1495, 1496, 1498, 1499, 1509, 1509, 1513, 1515, 2969, 2990, 2991, 3001, 3012, 3014, 3016, 3016, 3018, 3022, 3028, 3030, 3038, 3040, 3048, 3048, 3059, 3060, 3062, 3063, 3066, 3070, 3072, 3078, 3082, 3101, 3521, 3538
Zero-point energy: 265.6 kcal/mol
Entropy at 298.15 K (vibrations below 60 cm^-1 counted as 60): 504.2 J/(mol K)
Rotational constants (GHz): 0.778, 0.315, 0.258

C1CC[C@@H]2C[C@@H]3CNN[C@@H]3C[C@@H]2CC1, C12H22N2

Vibrational wavenumbers, cm⁻¹: 44, 85, 124, 158, 218, 238, 242, 318, 334, 337, 357, 365, 419, 465, 506, 511, 560, 574, 705, 722, 743, 791, 825, 844, 851, 865, 876, 902, 914, 951, 958, 975, 988, 997, 1021, 1032, 1045, 1061, 1079, 1093, 1097, 1118, 1120, 1138, 1155, 1160, 1186, 1210, 1231, 1236, 1239, 1256, 1281, 1290, 1299, 1312, 1322, 1325, 1349, 1353, 1357, 1372, 1381, 1384, 1390, 1396, 1397, 1400, 1404, 1410, 1431, 1482, 1488, 1488, 1491, 1499, 1501, 1505, 1512, 1522, 2981, 3004, 3008, 3011, 3013, 3014, 3016, 3018, 3030, 3034, 3038, 3051, 3055, 3058, 3060, 3067, 3068, 3069, 3082, 3099, 3494, 3523
Zero-point energy: 210.7 kcal/mol
Entropy at 298.15 K (vibrations below 60 cm^-1 counted as 60): 447.4 J/(mol K)
Rotational constants (GHz): 1.647, 0.401, 0.352

C1CC[C@@H]2C[C@@H]3CNN[C@H]3C[C@H]2CC1, C12H22N2

Vibrational wavenumbers, cm⁻¹: 71, 82, 124, 164, 180, 220, 251, 282, 320, 341, 349, 362, 398, 400, 481, 508, 562, 580, 636, 679, 749, 767, 805, 852, 857, 883, 891, 917, 927, 943, 971, 989, 1006, 1031, 1040, 1046, 1063, 1072, 1087, 1102, 1110, 1114, 1139, 1153, 1163, 1178, 1192, 1205, 1230, 1240, 1251, 1274, 1278, 1293, 1305, 1309, 1315, 1326, 1342, 1350, 1363, 1373, 1374, 1387, 1391, 1396, 1405, 1410, 1417, 1421, 1438, 1484, 1488, 1489, 1492, 1494, 1500, 1507, 1510, 1513, 2948, 2974, 2988, 2996, 3004, 3007, 3017, 3022, 3024, 3025, 3030, 3033, 3050, 3053, 3061, 3064, 3071, 3072, 3079, 3108, 3498, 3527
Zero-point energy: 210.5 kcal/mol
Entropy at 298.15 K (vibrations below 60 cm^-1 counted as 60): 451.1 J/(mol K)
Rotational constants (GHz): 1.638, 0.392, 0.334

C1CC[C@@H]2C[C@@H]3NNC[C@H]3C[C@@H]2CC1, C12H22N2

Vibrational wavenumbers, cm⁻¹: 72, 102, 129, 136, 222, 247, 273, 282, 306, 330, 350, 385, 402, 451, 495, 525, 548, 594, 645, 662, 762, 783, 812, 819, 839, 859, 882, 906, 953, 956, 977, 979, 982, 1005, 1013, 1029, 1071, 1078, 1081, 1091, 1113, 1123, 1134, 1153, 1166, 1173, 1192, 1214, 1218, 1227, 1247, 1263, 1282, 1288, 1302, 1311, 1316, 1331, 1340, 1352, 1358, 1369, 1377, 1386, 1396, 1397, 1401, 1401, 1408, 1419, 1431, 1468, 1487, 1489, 1493, 1496, 1498, 1503, 1510, 1526, 2994, 2995, 3006, 3011, 3012, 3013, 3015, 3019, 3024, 3027, 3029, 3032, 3057, 3059, 3061, 3064, 3069, 3072, 3072, 3074, 3342, 3556
Zero-point energy: 210.4 kcal/mol
Entropy at 298.15 K (vibrations below 60 cm^-1 counted as 60): 446.0 J/(mol K)
Rotational constants (GHz): 1.618, 0.410, 0.360

C1CC[C@@H]2C[C@@H]3NCC[C@]23CC1, C11H19N

Vibrational wavenumbers, cm⁻¹: 110, 133, 153, 199, 206, 279, 297, 334, 375, 406, 440, 480, 519, 564, 583, 638, 720, 765, 790, 800, 846, 877, 885, 919, 922, 927, 952, 957, 1011, 1021, 1043, 1052, 1074, 1084, 1091, 1107, 1127, 1145, 1156, 1176, 1201, 1221, 1239, 1241, 1246, 1251, 1282, 1291, 1307, 1310, 1327, 1349, 1362, 1373, 1381, 1386, 1388, 1392, 1426, 1440, 1482, 1486, 1489, 1498, 1498, 1501, 1510, 1530, 2981, 3006, 3019, 3021, 3024, 3029, 3033, 3047, 3053, 3058, 3060, 3062, 3065, 3070, 3079, 3082, 3111, 3124, 3567
Zero-point energy: 180.2 kcal/mol
Entropy at 298.15 K (vibrations below 60 cm^-1 counted as 60): 408.9 J/(mol K)
Rotational constants (GHz): 1.592, 0.809, 0.686